## Calculated reaction enthalpies from bond strengths (isolated molecules, 298.15 K, bond dissociation enthalpies in kcal/mol, ±0.6 kcal/mol)

CC(=O)N(C)CCO + ammonia, N → CN(CCO)C(=O)CN + hydrogen, [H][H]
Broken: C-H in CC(=O)N(C)CCO 98.9, N-H in ammonia, N 107.2
Formed: C-N in CN(CCO)C(=O)CN 82.8, H-H in hydrogen, [H][H] 104.1
ΔH = 206.1 - 186.9 = 19.2 kcal/mol

CC(=O)N(C)CF + hydrogen sulfide, S → CC(=O)N(C)CS + hydrogen fluoride, F
Broken: C-F in CC(=O)N(C)CF 108.5, S-H in hydrogen sulfide, S 90.9
Formed: C-S in CC(=O)N(C)CS 68.1, F-H in hydrogen fluoride, F 136.3
ΔH = 199.4 - 204.4 = -5.0 kcal/mol

CC(=O)N(C)Cc1ccc(C(F)(F)F)cc1 + bromine, BrBr → CC(=O)N(C)CBr + FC(F)(F)c1ccc(Br)cc1
Broken: C-C in CC(=O)N(C)Cc1ccc(C(F)(F)F)cc1 95.5, Br-Br in bromine, BrBr 46.0
Formed: C-Br in CC(=O)N(C)CBr 64.7, C-Br in FC(F)(F)c1ccc(Br)cc1 81.8
ΔH = 141.5 - 146.5 = -5.0 kcal/mol

CC(=O)N(C)Cc1ccc(C)cc1 + hydrogen peroxide, OO → methanol, CO + Cc1ccc(CN(C)C(=O)O)cc1
Broken: C-C in CC(=O)N(C)Cc1ccc(C)cc1 86.0, O-O in hydrogen peroxide, OO 50.1
Formed: C-O in methanol, CO 91.8, C-O in Cc1ccc(CN(C)C(=O)O)cc1 107.6
ΔH = 136.1 - 199.4 = -63.3 kcal/mol

CC(=O)N(C)Cc1ccccc1 + chlorine, ClCl → CN(Cc1ccccc1)C(=O)CCl + hydrogen chloride, Cl
Broken: C-H in CC(=O)N(C)Cc1ccccc1 99.0, Cl-Cl in chlorine, ClCl 57.8
Formed: C-Cl in CN(Cc1ccccc1)C(=O)CCl 78.6, H-Cl in hydrogen chloride, Cl 103.0
ΔH = 156.8 - 181.6 = -24.8 kcal/mol